Reaction thermochemistry, computed (isolated molecules, 298.15 K, machine-learned potential, ±3 kJ/mol)

| reaction | heat of reaction (kJ/mol) | ΔG (kJ/mol) |
| --- | --- | --- |
| CC(=O)Nc1coc(OC(C)=O)n1 + O -> CC(=O)Nc1coc(O)n1 + CC(=O)O | -27 | -32 |
| CC(=O)Nc1coc(OC(C)=O)n1 + ClCl -> CC(=O)Oc1nc(NC(=O)CCl)co1 + Cl | -110 | -105 |
| CC(=O)Nc1coc(OC(C)=O)n1 + O[N+](=O)[O-] -> CC(=O)Nc1nc(OC(C)=O)oc1[N+](=O)[O-] + O | -91 | -82 |
| CC(=O)Nc1coc(OC(C)=O)n1 + C -> CC + CC(=O)Nc1coc(OC=O)n1 | 46 | 43 |
| CC(=O)Nc1coc(S)n1 + ClCl -> CC(=O)Nc1nc(S)oc1Cl + Cl | -81 | -79 |
| CC(=O)Nc1coc(S)n1 + ClCl -> O=C(CCl)Nc1coc(S)n1 + Cl | -110 | -105 |
| CC(=O)Nc1coc(S)n1 + C -> CC + O=CNc1coc(S)n1 | 38 | 38 |
| CC(=O)Nc1coc(S)n1 + O -> CC(=O)O + Nc1coc(S)n1 | 19 | 13 |
| CC(=O)Nc1coc([N+](=O)[O-])n1 + ClCl -> O=C(CCl)Nc1coc([N+](=O)[O-])n1 + Cl | -107 | -103 |
| CC(=O)Nc1coc([N+](=O)[O-])n1 + 3 [H][H] -> CC(=O)Nc1coc(N)n1 + 2 O | -525 | -511 |
| CC(=O)Nc1coc([N+](=O)[O-])n1 + C -> CC + O=CNc1coc([N+](=O)[O-])n1 | 40 | 39 |
| CC(=O)Nc1coc([N+](=O)[O-])n1 + ClCl -> CC(=O)Nc1nc([N+](=O)[O-])oc1Cl + Cl | -83 | -81 |
| CC(=O)Nc1cocn1 + O -> CC(=O)O + Nc1cocn1 | 20 | 14 |
| CC(=O)Nc1cocn1 + O[N+](=O)[O-] -> CC(=O)Nc1coc([N+](=O)[O-])n1 + O | -81 | -76 |
| CC(=O)Nc1cocn1 + ClCl -> CC(=O)Nc1coc(Cl)n1 + Cl | -107 | -105 |
| CC(=O)Nc1cocn1 + C -> CC + O=CNc1cocn1 | 38 | 38 |
| CC(=O)Nc1nc(-c2ccccc2)co1 + O[N+](=O)[O-] -> CC(=O)Nc1nc(-c2ccccc2[N+](=O)[O-])co1 + O | -107 | -99 |
| CC(=O)Nc1nc(-c2ccccc2)co1 + O -> CC(=O)O + Nc1nc(-c2ccccc2)co1 | -5 | -13 |
| CC(=O)Nc1nc(-c2ccccc2)co1 + O[N+](=O)[O-] -> CC(=O)Nc1nc(-c2cccc([N+](=O)[O-])c2)co1 + O | -127 | -120 |
| CC(=O)Nc1nc(-c2ccccc2)co1 + ClCl -> O=C(CCl)Nc1nc(-c2ccccc2)co1 + Cl | -97 | -95 |
| CC(=O)Nc1nc(C(F)(F)F)co1 + O[N+](=O)[O-] -> CC(=O)Nc1nc(C(F)(F)F)c([N+](=O)[O-])o1 + O | -70 | -63 |
| CC(=O)Nc1nc(C(F)(F)F)co1 + C -> CC + O=CNc1nc(C(F)(F)F)co1 | 38 | 34 |
| CC(=O)Nc1nc(C(F)(F)F)co1 + ClCl -> CC(=O)Nc1nc(C(F)(F)F)c(Cl)o1 + Cl | -92 | -89 |
| CC(=O)Nc1nc(C(F)(F)F)co1 + ClCl -> O=C(CCl)Nc1nc(C(F)(F)F)co1 + Cl | -98 | -96 |
| CC(=O)Nc1nc(C(N)=O)co1 + O -> CC(=O)O + NC(=O)c1coc(N)n1 | -9 | -16 |
| CC(=O)Nc1nc(C(N)=O)co1 + C -> CC + NC(=O)c1coc(NC=O)n1 | 37 | 32 |
| CC(=O)Nc1nc(C(N)=O)co1 + O[N+](=O)[O-] -> CC(=O)Nc1nc(C(N)=O)c([N+](=O)[O-])o1 + O | -65 | -57 |
| CC(=O)Nc1nc(C(N)=O)co1 + ClCl -> NC(=O)c1coc(NC(=O)CCl)n1 + Cl | -98 | -96 |
| CC(=O)Nc1nc(CN)co1 + C -> CC(=O)Nc1nc(C)co1 + CN | 16 | 8 |
| CC(=O)Nc1nc(CN)co1 + ClCl -> CC(=O)Nc1nc(C(N)Cl)co1 + Cl | -128 | -127 |
| CC(=O)Nc1nc(CN)co1 + O[N+](=O)[O-] -> CC(=O)Nc1nc(CN)c([N+](=O)[O-])o1 + O | -97 | -90 |
| CC(=O)Nc1nc(CN)co1 + ClCl -> CC(=O)Nc1nc(CN)c(Cl)o1 + Cl | -102 | -100 |
| CC(=O)Nc1nc(Cl)co1 + O -> CC(=O)O + Nc1nc(Cl)co1 | -8 | -15 |
| CC(=O)Nc1nc(Cl)co1 + O[N+](=O)[O-] -> CC(=O)Nc1nc(Cl)c([N+](=O)[O-])o1 + O | -86 | -81 |
| CC(=O)Nc1nc(Cl)co1 + ClCl -> CC(=O)Nc1nc(Cl)c(Cl)o1 + Cl | -101 | -99 |
| CC(=O)Nc1nc(Cl)co1 + C -> CC + O=CNc1nc(Cl)co1 | 38 | 33 |
| CC(=O)Nc1nc(F)co1 + O -> CC(=O)O + Nc1nc(F)co1 | -8 | -15 |
| CC(=O)Nc1nc(F)co1 + O[N+](=O)[O-] -> CC(=O)Nc1nc(F)c([N+](=O)[O-])o1 + O | -87 | -81 |
| CC(=O)Nc1nc(F)co1 + C -> CC + O=CNc1nc(F)co1 | 38 | 33 |
| CC(=O)Nc1nc(F)co1 + ClCl -> CC(=O)Nc1nc(F)c(Cl)o1 + Cl | -97 | -95 |
| CC(=O)Nc1nc(O)co1 + O[N+](=O)[O-] -> CC(=O)Nc1nc(O)c([N+](=O)[O-])o1 + O | -119 | -111 |
| CC(=O)Nc1nc(O)co1 + ClCl -> O=C(CCl)Nc1nc(O)co1 + Cl | -98 | -96 |
| CC(=O)Nc1nc(O)co1 + C -> CC + O=CNc1nc(O)co1 | 36 | 32 |
| CC(=O)Nc1nc(O)co1 + ClCl -> CC(=O)Nc1nc(O)c(Cl)o1 + Cl | -100 | -98 |
| CC(=O)Nc1nc(OC(C)=O)co1 + O -> CC(=O)Nc1nc(O)co1 + CC(=O)O | -8 | -15 |
| CC(=O)Nc1nc(OC(C)=O)co1 + C -> CC + CC(=O)Oc1coc(NC=O)n1 | 37 | 33 |
| CC(=O)Nc1nc(OC(C)=O)co1 + O[N+](=O)[O-] -> CC(=O)Nc1nc(OC(C)=O)c([N+](=O)[O-])o1 + O | -89 | -82 |
| CC(=O)Nc1nc(OC(C)=O)co1 + ClCl -> CC(=O)Nc1nc(OC(C)=O)c(Cl)o1 + Cl | -93 | -92 |